Acidities, computed (isolated molecules, 298.15 K, from a machine-learned potential, ±2 kJ/mol)

Sc1ccc(Cl)cc1:

ion formed: atom | deprotonation enthalpy (kJ/mol)
- [S-]c1ccc(Cl)cc1: S | 1399.1

C#Cc1cccc(O)c1:

- C#Cc1cccc([O-])c1: O | 1439.1
- [C-]#Cc1cccc(O)c1: C | 1545.9

CSc1cccc(S)c1:

- CSc1cccc([S-])c1: S | 1409.0